Conformers, calculated (isolated molecules, atoms numbered as in the SMILES, hydrogens last, from a machine-learned potential, ±0.1 kcal/mol)

C[S@](=O)c1ccc(CC(=O)O)cc1

conformer	shape	energy above the lowest (kcal/mol)
1	C1-S2-C4-C5 -75°; C6-C7-C8-C9 72°; C7-C8-C9-O10 -87°; C8-C9-O11-H21 -177°	0.00
2	C1-S2-C4-C5 105°; C6-C7-C8-C9 116°; C7-C8-C9-O10 86°; C8-C9-O11-H21 177°	0.06
3	C1-S2-C4-C5 105°; C6-C7-C8-C9 -116°; C7-C8-C9-O10 -20°; C8-C9-O11-H21 178°	0.08
4	C1-S2-C4-C5 -79°; C6-C7-C8-C9 -80°; C7-C8-C9-O10 92°; C8-C9-O11-H21 176°	0.08

C[S@](=O)c1ccc(CCl)cc1

conformer	shape	energy above the lowest (kcal/mol)
1	C1-S2-C4-C5 102°; C6-C7-C8-Cl9 -95°	0.00
2	C1-S2-C4-C5 -76°; C6-C7-C8-Cl9 -85°	0.14

C[S@](=O)c1ccc(S(C)(=O)=O)cc1

conformer	shape	energy above the lowest (kcal/mol)
1	C1-S2-C4-C5 -77°; C6-C7-S8-C9 -91°	0.00
2	C1-S2-C4-C5 -76°; C6-C7-S8-C9 92°	0.26

CSc1ccc(C(C)C)cc1

conformer	shape	energy above the lowest (kcal/mol)
1	C1-S2-C3-C4 -103°; C5-C6-C7-C8 -61°	0.00
2	C1-S2-C3-C4 -58°; C5-C6-C7-C8 -118°	0.02